Conformers, calculated (isolated molecules, atoms numbered as in the SMILES, hydrogens last, ±0.004 eV)

**CN(C)[C@]1(CCO)CCCCS1**

{"conformer": "1", "shape": "C1-N2-C4-C5 167°; N2-C4-C5-C6 -63°; C4-C5-C6-O7 63°; C5-C6-O7-H23 -41°; N2 on C4 equatorial; C5 on C4 axial; hydrogen bond O7-H···N2 1.96 Å", "relative_energy_ev": 0.000}
{"conformer": "2", "shape": "C1-N2-C4-C5 166°; N2-C4-C5-C6 -60°; C4-C5-C6-O7 66°; C5-C6-O7-H23 -45°; N2 on C4 axial; C5 on C4 equatorial; hydrogen bond O7-H···N2 1.96 Å", "relative_energy_ev": 0.107}
{"conformer": "3", "shape": "C1-N2-C4-C5 -53°; N2-C4-C5-C6 -171°; C4-C5-C6-O7 -176°; C5-C6-O7-H23 65°; N2 on C4 axial; C5 on C4 equatorial", "relative_energy_ev": 0.135}
{"conformer": "4", "shape": "C1-N2-C4-C5 173°; N2-C4-C5-C6 -56°; C4-C5-C6-O7 -176°; C5-C6-O7-H23 -64°; N2 on C4 equatorial; C5 on C4 axial", "relative_energy_ev": 0.159}
{"conformer": "5", "shape": "C1-N2-C4-C5 75°; N2-C4-C5-C6 -170°; C4-C5-C6-O7 80°; C5-C6-O7-H23 68°; N2 on C4 axial; C5 on C4 equatorial", "relative_energy_ev": 0.161}

**CC(=O)[C@H]1CCN[C@H]2c3ocnc3C[C@H]21**

{"conformer": "1", "shape": "C1-C2-C4-C5 166°; C2 on C4 equatorial; C9 on C8 equatorial; C14 on C15 axial", "relative_energy_ev": 0.000}
{"conformer": "2", "shape": "C1-C2-C4-C5 50°", "relative_energy_ev": 0.023}
{"conformer": "3", "shape": "C1-C2-C4-C5 34°; C2 on C4 equatorial; C9 on C8 equatorial; C14 on C15 axial", "relative_energy_ev": 0.030}
{"conformer": "4", "shape": "C1-C2-C4-C5 -21°; C2 on C4 equatorial; C9 on C8 equatorial; C14 on C15 axial", "relative_energy_ev": 0.045}

**CC(=O)[C@H]1CCN[C@H]2c3ocnc3C[C@@H]21**

{"conformer": "1", "shape": "C1-C2-C4-C5 82°; C2 on C4 equatorial; C9 on C8 equatorial; C14 on C15 equatorial", "relative_energy_ev": 0.000}
{"conformer": "2", "shape": "C1-C2-C4-C5 86°; C2 on C4 equatorial; C9 on C8 equatorial; C14 on C15 equatorial", "relative_energy_ev": 0.000}
{"conformer": "3", "shape": "C1-C2-C4-C5 128°; C2 on C4 equatorial; C9 on C8 equatorial; C14 on C15 equatorial", "relative_energy_ev": 0.016}
{"conformer": "4", "shape": "C1-C2-C4-C5 -50°; C2 on C4 equatorial; C9 on C8 equatorial; C14 on C15 equatorial", "relative_energy_ev": 0.054}
{"conformer": "5", "shape": "C1-C2-C4-C5 84°", "relative_energy_ev": 0.197}

**CC(=O)[C@H]1CCN[C@@H]2c3ocnc3C[C@@H]12**

{"conformer": "1", "shape": "C1-C2-C4-C5 56°; C2 on C4 axial; C9 on C8 equatorial; C14 on C15 equatorial", "relative_energy_ev": 0.000}
{"conformer": "2", "shape": "C1-C2-C4-C5 139°; C2 on C4 axial; C9 on C8 equatorial; C14 on C15 equatorial", "relative_energy_ev": 0.010}
{"conformer": "3", "shape": "C1-C2-C4-C5 139°; C2 on C4 axial; C9 on C8 equatorial; C14 on C15 equatorial", "relative_energy_ev": 0.026}
{"conformer": "4", "shape": "C1-C2-C4-C5 -15°; C2 on C4 axial; C9 on C8 equatorial; C14 on C15 equatorial", "relative_energy_ev": 0.121}